Calculated bond lengths and angles of CC(C)(C)[C@H](CC[C@@H]1CCCOC1)n1nnc2ccccc21 (gas phase, atoms numbered as in the SMILES, hydrogens last):

| bond | length (Å) |
| --- | --- |
| C1-C2 | 1.529 |
| C2-C3 | 1.529 |
| C2-C4 | 1.527 |
| C2-C5 | 1.549 |
| C5-C6 | 1.526 |
| C6-C7 | 1.524 |
| C7-C8 | 1.524 |
| C8-C9 | 1.527 |
| C9-C10 | 1.524 |
| C10-C11 | 1.517 |
| C11-O12 | 1.417 |
| O12-C13 | 1.414 |
| C5-N14 | 1.461 |
| N14:N15 | 1.353 |
| N15:N16 | 1.296 |
| N16:C17 | 1.373 |
| C17:C18 | 1.402 |
| C18:C19 | 1.378 |
| C19:C20 | 1.415 |
| C20:C21 | 1.380 |
| C21:C22 | 1.402 |
| C13-C8 | 1.524 |
| C22:N14 | 1.359 |
| C22:C17 | 1.398 |
| C1-H23 | 1.092 |
| C1-H24 | 1.090 |
| C1-H25 | 1.090 |
| C3-H26 | 1.090 |
| C3-H27 | 1.089 |
| C3-H28 | 1.092 |
| C4-H29 | 1.091 |
| C4-H30 | 1.089 |
| C4-H31 | 1.090 |
| C5-H32 | 1.095 |
| C6-H33 | 1.090 |
| C6-H34 | 1.090 |
| C7-H35 | 1.093 |
| C7-H36 | 1.096 |
| C8-H37 | 1.095 |
| C9-H38 | 1.096 |
| C9-H39 | 1.091 |
| C10-H40 | 1.092 |
| C10-H41 | 1.091 |
| C11-H42 | 1.088 |
| C11-H43 | 1.099 |
| C13-H44 | 1.088 |
| C13-H45 | 1.101 |
| C18-H46 | 1.080 |
| C19-H47 | 1.080 |
| C20-H48 | 1.081 |
| C21-H49 | 1.080 |

| angle | value (degrees) |
| --- | --- |
| C1-C2-C3 | 108.4 |
| C1-C2-C4 | 109.2 |
| C1-C2-C5 | 109.1 |
| C3-C2-C4 | 109.5 |
| C3-C2-C5 | 108.4 |
| C4-C2-C5 | 112.0 |
| C2-C5-C6 | 115.5 |
| C2-C5-N14 | 112.1 |
| C6-C5-N14 | 109.1 |
| C5-C6-C7 | 112.1 |
| C6-C7-C8 | 114.2 |
| C7-C8-C9 | 110.8 |
| C7-C8-C13 | 111.9 |
| C9-C8-C13 | 109.0 |